Conformers of CP(C)/C(CC(F)F)=N\O, calculated (isolated molecules, atoms numbered as in the SMILES, hydrogens last, from a machine-learned potential, ±0.4 kJ/mol)

{"conformer": "1", "shape": "C1-P2-C4-C5 111°; P2-C4-C5-C6 -103°; C4-C5-C6-F7 62°; C4-N9-O10-H20 -174°", "relative_energy_kj_per_mol": 0.0}
{"conformer": "2", "shape": "C1-P2-C4-C5 -23°; P2-C4-C5-C6 -82°; C4-C5-C6-F7 64°; C4-N9-O10-H20 178°", "relative_energy_kj_per_mol": 0.1}
{"conformer": "3", "shape": "C1-P2-C4-C5 -25°; P2-C4-C5-C6 -77°; C4-C5-C6-F7 -59°; C4-N9-O10-H20 175°", "relative_energy_kj_per_mol": 6.4}
{"conformer": "4", "shape": "C1-P2-C4-C5 6°; P2-C4-C5-C6 -96°; C4-C5-C6-F7 58°; C4-N9-O10-H20 -176°", "relative_energy_kj_per_mol": 7.2}